# Conformers (calculated, isolated molecules, atoms numbered as in the SMILES, hydrogens last, from a machine-learned potential, ±0.4 kJ/mol)

## COC[P@](C)N(C(C)=O)c1cc(C=O)nnn1

conformer: shape, ΔE (kJ/mol)
1: C1-O2-C3-P4 -81°; O2-C3-P4-C5 -94°; C3-P4-N6-C7 -113°; P4-N6-C7-C8 -3°; P4-N6-C10-C11 139°, 0.0
2: C1-O2-C3-P4 175°; O2-C3-P4-C5 -88°; C3-P4-N6-C7 -112°; P4-N6-C7-C8 -1°; P4-N6-C10-C11 135°, 0.0
3: C1-O2-C3-P4 173°; O2-C3-P4-C5 -84°; C3-P4-N6-C7 -149°; P4-N6-C7-C8 1°; P4-N6-C10-C11 -136°, 4.2
4: C1-O2-C3-P4 -80°; O2-C3-P4-C5 -98°; C3-P4-N6-C7 43°; P4-N6-C7-C8 -173°; P4-N6-C10-C11 47°, 5.1

## COC[P@](C)N1CCCC[C@H](NS(=O)(=O)c2nnncc2NO)C1

1: C1-O2-C3-P4 84°; O2-C3-P4-C5 180°; C3-P4-N6-C7 68°; C10-C11-N12-S13 78°; C11-N12-S13-O14 165°; hydrogen bond N12-H···O2 2.00 Å; hydrogen bond N22-H···O15 2.00 Å, 0.0
2: C1-O2-C3-P4 75°; O2-C3-P4-C5 178°; C3-P4-N6-C7 51°; C10-C11-N12-S13 -106°; C11-N12-S13-O14 169°; hydrogen bond N22-H···O15 1.94 Å; hydrogen bond O23-H···O2 1.81 Å, 23.8
3: C1-O2-C3-P4 -85°; O2-C3-P4-C5 -77°; C3-P4-N6-C7 151°; C10-C11-N12-S13 70°; C11-N12-S13-O14 168°; hydrogen bond N22-H···O15 2.02 Å, 36.8
4: C1-O2-C3-P4 -86°; O2-C3-P4-C5 -78°; C3-P4-N6-C7 155°; C10-C11-N12-S13 133°; C11-N12-S13-O14 158°; hydrogen bond N22-H···O14 2.00 Å, 40.3
5: C1-O2-C3-P4 -81°; O2-C3-P4-C5 -77°; C3-P4-N6-C7 47°; C10-C11-N12-S13 140°; C11-N12-S13-O14 -180°; hydrogen bond N22-H···O14 1.98 Å, 41.4

## COC[P@](C)N1CCCC[C@H]1[C@@H](O)n1cnnc1

1: C1-O2-C3-P4 175°; O2-C3-P4-C5 53°; C3-P4-N6-C7 76°; C10-C11-C12-O13 54°; C11-C12-O13-H37 58°; P4 on N6 axial; C12 on C11 equatorial, 0.0
2: C1-O2-C3-P4 -173°; O2-C3-P4-C5 -180°; C3-P4-N6-C7 76°; C10-C11-C12-O13 -173°; C11-C12-O13-H37 -56°; P4 on N6 axial; C12 on C11 equatorial; hydrogen bond O13-H···O2 1.95 Å, 3.5
3: C1-O2-C3-P4 86°; O2-C3-P4-C5 179°; C3-P4-N6-C7 77°; C10-C11-C12-O13 -176°; C11-C12-O13-H37 -42°; P4 on N6 axial; C12 on C11 equatorial; hydrogen bond O13-H···O2 2.03 Å, 4.3
4: C1-O2-C3-P4 163°; O2-C3-P4-C5 159°; C3-P4-N6-C7 -123°; C10-C11-C12-O13 92°; C11-C12-O13-H37 56°; hydrogen bond O13-H···O2 1.98 Å, 11.0

## COC[P@](C)N1CCCC[C@@H]1[C@H](O)n1cnnc1

1: C1-O2-C3-P4 -178°; O2-C3-P4-C5 50°; C3-P4-N6-C7 69°; C10-C11-C12-O13 -170°; C11-C12-O13-H37 27°; P4 on N6 axial; C12 on C11 axial, 0.0
2: C1-O2-C3-P4 115°; O2-C3-P4-C5 52°; C3-P4-N6-C7 71°; C10-C11-C12-O13 -170°; C11-C12-O13-H37 25°; P4 on N6 axial; C12 on C11 axial, 8.7
3: C1-O2-C3-P4 178°; O2-C3-P4-C5 50°; C3-P4-N6-C7 67°; C10-C11-C12-O13 54°; C11-C12-O13-H37 168°, 13.5
4: C1-O2-C3-P4 -80°; O2-C3-P4-C5 -70°; C3-P4-N6-C7 70°; C10-C11-C12-O13 61°; C11-C12-O13-H37 169°; P4 on N6 equatorial; C12 on C11 equatorial, 18.7
5: C1-O2-C3-P4 -178°; O2-C3-P4-C5 -75°; C3-P4-N6-C7 140°; C10-C11-C12-O13 -170°; C11-C12-O13-H37 26°; P4 on N6 axial; C12 on C11 axial, 20.7

## COC[P@](C)OC(=O)c1noc(S(N)(=O)=O)n1

1: C1-O2-C3-P4 176°; O2-C3-P4-C5 50°; C3-P4-O6-C7 -69°; P4-O6-C7-O8 4°; O6-C7-C9-N10 -1°, 0.0
2: C1-O2-C3-P4 100°; O2-C3-P4-C5 42°; C3-P4-O6-C7 178°; P4-O6-C7-O8 -5°; O6-C7-C9-N10 5°, 1.7
3: C1-O2-C3-P4 177°; O2-C3-P4-C5 50°; C3-P4-O6-C7 -69°; P4-O6-C7-O8 6°; O6-C7-C9-N10 -179°, 3.5
4: C1-O2-C3-P4 -87°; O2-C3-P4-C5 -77°; C3-P4-O6-C7 -78°; P4-O6-C7-O8 9°; O6-C7-C9-N10 4°, 5.2
5: C1-O2-C3-P4 176°; O2-C3-P4-C5 50°; C3-P4-O6-C7 -69°; P4-O6-C7-O8 5°; O6-C7-C9-N10 5°, 8.7

## COC[P@](C)c1c([C@H](O)c2nccnc2Br)ccc(Br)c1C(C)C

1: C1-O2-C3-P4 179°; O2-C3-P4-C5 -121°; C3-P4-C6-C7 -130°; C6-C7-C8-O9 -111°; C7-C8-O9-H34 -103°; hydrogen bond O9-H···N11 2.01 Å, 0.0
2: C1-O2-C3-P4 177°; O2-C3-P4-C5 48°; C3-P4-C6-C7 -105°; C6-C7-C8-O9 66°; C7-C8-O9-H34 -148°; hydrogen bond O9-H···N11 1.93 Å, 4.5
3: C1-O2-C3-P4 -172°; O2-C3-P4-C5 -113°; C3-P4-C6-C7 -120°; C6-C7-C8-O9 179°; C7-C8-O9-H34 173°, 10.5
4: C1-O2-C3-P4 171°; O2-C3-P4-C5 167°; C3-P4-C6-C7 -129°; C6-C7-C8-O9 55°; C7-C8-O9-H34 -64°, 13.7
5: C1-O2-C3-P4 164°; O2-C3-P4-C5 168°; C3-P4-C6-C7 22°; C6-C7-C8-O9 -99°; C7-C8-O9-H34 44°; hydrogen bond O9-H···O2 1.87 Å, 14.7